Heats of reaction (computed, gas phase, 298.15 K, ±0.6 kcal/mol)

reaction: reaction enthalpy (kcal/mol) | Gibbs energy of reaction (kcal/mol)
O=C(O)CC(=O)CCO = O=CCC(=O)CC(=O)O + [H][H]: 19.8 | 10.6
O=C(O)CC(=O)CCO + O = O=C(O)CC(O)(O)CCO: -9.2 | 3.3
O=C(O)CC(=O)CCO + CO = COC(=O)CC(=O)CCO + O: -5.2 | -3.9
O=C(O)CC(=O)CCO + C = CC(=O)CC(=O)O + CCO: 4.3 | 1.6
O=C(O)CC(=O)CCO + CN = CN=C(CCO)CC(=O)O + O: -1.3 | 0.5
O=C(O)CC(=O)CCO + [H][H] = O=C(O)CC(O)CCO: -17.1 | -7.6
O=C(O)CC(=O)CCO = CC(=O)CCO + O=C=O: -9.6 | -20.5
O=C(O)CC(=O)CCO = C=CC(=O)CC(=O)O + O: 10.2 | -0.8
CSC(CN)CS + ClCl = CSC(CS)C(N)Cl + Cl: -33.7 | -33.0
CSC(CN)CS + C = CN + CSC(C)CS: 4.9 | 2.9
CSC(CN)CS + OO = CS(=O)C(CN)CS + O: -52.7 | -50.5
CSC(CN)CS + ClCl = NCC(CS)SCCl + Cl: -27.2 | -26.7
CSC(CN)CS + C = CS + CSC(C)CN: 3.7 | 1.4
CC(C)(C)C1CCC1=O + ClCl = CC(C)(CCl)C1CCC1=O + Cl: -29.0 | -28.3
CC(C)(C)C1CCC1=O + [H][H] = CC(C)(C)C1CCC1O: -12.9 | -3.9
CC(C)(C)C1CCC1=O + O = CC(C)(C)C1CCC1(O)O: -2.7 | 9.5
CC(C)(C)C1CCC1=O + C#N = CC(C)(C)C1CCC1(O)C#N: -9.4 | 2.4
CC(C)(C)C1CCC1=O + NO = CC(C)(C)C1CCC1=NO + O: -8.1 | -6.7
CC(C)(C)C1CCC1=O + C = CC + CC(C)C1CCC1=O: 4.9 | 3.5
CC(C)(C)C1CCC1=O + C = CC(C)C + CC1CCC1=O: 5.3 | 3.2
CC(C)(C)C1CCC1=O + ClCl = CC(C)(C)C1CC(Cl)C1=O + Cl: -28.1 | -27.3